Relaxed molecules: computed positions (bohr); atoms in no particular order

21
C8H8N2O2S
H -6.709 4.080 1.296
H 2.768 -9.321 -2.301
C 1.206 -8.590 -1.183
H -5.133 1.167 0.578
C 0.083 2.902 -0.016
H -0.556 -9.047 -2.137
O -2.207 7.096 1.045
N 4.255 -0.034 0.107
H 6.349 3.171 0.729
H 1.220 -9.538 0.643
N -0.209 0.434 -0.343
H 2.527 6.076 0.705
C 4.458 2.452 0.432
H -4.351 2.885 3.401
S -2.716 4.782 -0.267
C 1.916 -0.941 -0.251
O -3.447 4.821 -2.869
C 1.451 -5.868 -0.849
C 2.385 4.065 0.408
C -4.957 3.017 1.444
C 1.663 -3.616 -0.570

Bonds of each atom but hydrogen, with their lengths:
C3: H2 2.055, H6 2.055, H10 2.057, C18 2.753
C5: N11 2.507, S15 3.381, C19 2.614
O7: S15 2.708
N8: C13 2.515, C16 2.534
N11: C5 2.507, C16 2.533
C13: N8 2.515, H9 2.045, C19 2.627
S15: C5 3.381, O7 2.708, O17 2.703, C20 3.326
C16: N8 2.534, N11 2.533, C21 2.706
O17: S15 2.703
C18: C3 2.753, C21 2.279
C19: C5 2.614, H12 2.038, C13 2.627
C20: H1 2.055, H4 2.050, H14 2.053, S15 3.326
C21: C16 2.706, C18 2.279

Double bonds: O7=S15, S15=O17
Triple bond: C18#C21
Aromatic bonds: C5:N11, C5:C19, N8:C13, N8:C16, N11:C16, C13:C19

SMILES: CC#Cc1nccc(S(C)(=O)=O)n1

Atoms in the order of the SMILES: C3, C18, C21, C16, N8, C13, C19, C5, S15, C20, O17, O7, N11


23
C10H10N2O
H -1.479 2.191 7.646
N 1.386 -1.882 -2.057
O 3.460 1.779 -8.368
H 0.036 3.417 -7.518
H -0.549 3.874 -1.477
C -0.649 -0.656 1.961
H 3.573 0.036 -7.858
C 1.404 1.419 -4.316
H 1.870 -3.645 -1.558
C 1.853 2.992 -6.625
N 2.110 -0.988 -4.324
C -2.412 -3.566 5.012
C -1.558 -3.056 2.583
H -1.649 -4.513 1.152
C 0.245 2.081 -2.011
H 2.708 4.788 -6.081
C -1.507 0.719 6.230
C -0.635 1.227 3.808
H -3.119 -5.427 5.469
H 0.095 3.079 3.346
H -3.060 -2.077 8.730
C 0.272 -0.106 -0.587
C -2.389 -1.681 6.843

Bonds of each atom but hydrogen, with their lengths:
N2: H9 1.895, N11 2.542, C22 2.560
O3: H7 1.820, C10 2.663
C6: C13 2.641, C18 2.638, C22 2.765
C8: C10 2.830, N11 2.508, C15 2.664
C10: O3 2.663, H4 2.069, C8 2.830, H16 2.062
N11: N2 2.542, C8 2.508
C12: C13 2.625, H19 2.043, C23 2.628
C13: C6 2.641, C12 2.625, H14 2.044
C15: H5 2.032, C8 2.664, C22 2.610
C17: H1 2.043, C18 2.624, C23 2.629
C18: C6 2.638, C17 2.624, H20 2.044
C22: N2 2.560, C6 2.765, C15 2.610
C23: C12 2.628, C17 2.629, H21 2.042

Aromatic bonds: N2:N11, N2:C22, C6:C13, C6:C18, C8:N11, C8:C15, C12:C13, C12:C23, C15:C22, C17:C18, C17:C23

SMILES: OCc1cc(-c2ccccc2)[nH]n1

Atoms in the order of the SMILES: O3, C10, C8, C15, C22, C6, C13, C12, C23, C17, C18, N2, N11


28
C10H13F3O2
H 3.609 1.208 0.430
O -2.252 0.213 -3.640
F 4.024 -0.064 -7.923
H -1.264 -0.073 6.329
H 2.168 -2.341 3.087
C -2.630 -0.362 4.820
C 2.235 -0.465 -2.969
C -4.616 1.370 1.719
C -4.883 1.486 4.622
H -0.586 2.023 2.171
F 4.922 3.827 -7.131
C 3.570 -0.662 -0.434
H 2.167 -4.394 0.474
C -0.583 -0.537 -2.294
O 2.752 1.778 -4.363
H -6.672 0.898 5.444
C -0.858 -1.621 0.352
H -4.389 3.345 5.349
H -4.890 3.092 0.634
C -1.885 0.415 2.105
C 4.583 1.587 -6.094
H 5.500 -1.342 -0.592
H -3.275 -2.320 4.854
C 1.835 -2.445 1.059
H 2.618 -2.128 -4.136
F 6.787 0.825 -5.099
H -5.791 -0.117 0.911
H -2.200 -3.188 0.319

Bonds of each atom but hydrogen, with their lengths:
O2: C14 2.272
F3: C21 2.527
C6: H4 2.056, C9 2.921, C20 2.921, H23 2.062
C7: C12 2.872, C14 2.899, O15 2.691, H25 2.067
C8: C9 2.918, H19 2.054, C20 2.919, H27 2.060
C9: C6 2.921, C8 2.918, H16 2.055, H18 2.056
F11: C21 2.492
C12: H1 2.060, C7 2.872, H22 2.052, C24 2.901
C14: O2 2.272, C7 2.899, C17 2.873
O15: C7 2.691, C21 2.527
C17: C14 2.873, C20 2.876, C24 2.904, H28 2.063
C20: C6 2.921, C8 2.919, H10 2.068, C17 2.876
C21: F3 2.527, F11 2.492, O15 2.527, F26 2.535
C24: H5 2.058, C12 2.901, H13 2.062, C17 2.904
F26: C21 2.535

Double bond: O2=C14

SMILES: O=C1[C@@H](OC(F)(F)F)CC[C@H]1C1CCC1

Atoms in the order of the SMILES: O2, C14, C7, O15, C21, F11, F3, F26, C12, C24, C17, C20, C6, C9, C8


19
C5H7N3O3S
H -0.938 1.286 -2.609
C 0.862 -3.265 -0.933
N 0.186 -7.375 -1.335
H -3.930 0.656 1.370
C 2.858 -1.420 -0.330
H 4.234 2.246 -0.076
C -2.654 1.718 2.575
S -1.230 4.142 0.785
O -3.185 5.581 -0.412
H -1.188 0.511 3.358
N 1.848 -5.761 -0.839
O -1.329 -2.798 -1.415
H 1.029 4.010 -2.898
N -1.170 -8.948 -1.755
C 2.645 1.084 -0.632
O 0.618 5.379 2.335
C 0.424 2.482 -1.653
H 4.600 -2.210 0.384
H -3.676 2.677 4.078

Bonds of each atom but hydrogen, with their lengths:
C2: C5 2.784, N11 2.685, O12 2.291
N3: N11 2.369, N14 2.119
C5: C2 2.784, C15 2.531, H18 2.042
C7: H4 2.051, S8 3.333, H10 2.054, H19 2.055
S8: C7 3.333, O9 2.707, O16 2.711, C17 3.382
O9: S8 2.707
N11: C2 2.685, N3 2.369
O12: C2 2.291
N14: N3 2.119
C15: C5 2.531, H6 2.046, C17 2.816
O16: S8 2.711
C17: H1 2.049, S8 3.382, H13 2.062, C15 2.816

Double bonds: C2=O12, N3=N11, N3=N14, C5=C15, S8=O9, S8=O16

SMILES: CS(=O)(=O)C/C=C\C(=O)N=[N+]=[N-]

Atoms in the order of the SMILES: C7, S8, O9, O16, C17, C15, C5, C2, O12, N11, N3, N14


24
C8H12O3S
H 1.404 -0.970 -0.313
H -5.949 -3.408 1.328
H 3.741 -4.609 1.132
O -0.773 1.619 1.661
H 1.839 5.290 -2.914
H -1.608 -4.510 0.304
C 0.865 3.520 0.702
C 2.988 -4.732 3.044
S 2.013 -1.649 4.089
H -2.417 1.342 -2.824
C 0.566 3.914 -2.075
C 0.088 -0.853 1.281
C -1.097 2.721 -3.557
H 0.368 5.250 1.705
C -1.176 3.271 -6.272
H 2.826 3.084 1.171
C -2.070 -2.645 0.997
H 4.476 -5.306 4.338
C -4.447 -2.045 1.562
H 1.414 -6.049 3.157
O -2.594 2.247 -7.747
O 4.292 -0.021 3.925
H 0.181 4.720 -6.924
H -4.928 -0.178 2.236

Bonds of each atom but hydrogen, with their lengths:
O4: C7 2.686, C12 2.645
C7: O4 2.686, C11 2.821, H14 2.061, H16 2.063
C8: H3 2.059, S9 3.398, H18 2.054, H20 2.055
S9: C8 3.398, C12 3.496, O22 2.806
C11: H5 2.054, C7 2.821, C13 2.527
C12: H1 2.070, O4 2.645, S9 3.496, C17 2.819
C13: H10 2.045, C11 2.527, C15 2.771
C15: C13 2.771, O21 2.288, H23 2.090
C17: H6 2.043, C12 2.819, C19 2.516
C19: H2 2.042, C17 2.516, H24 2.042
O21: C15 2.288
O22: S9 2.806

Double bonds: S9=O22, C11=C13, C15=O21, C17=C19

SMILES: C=C[C@@H](OC/C=C/C=O)[S@@](C)=O

Atoms in the order of the SMILES: C19, C17, C12, O4, C7, C11, C13, C15, O21, S9, C8, O22


11
C4H5ClO
H 4.776 2.363 3.459
C -1.232 0.023 -1.530
C -3.308 -1.297 -2.740
C 0.487 1.136 -0.541
H 1.736 1.088 4.170
Cl -4.188 -4.072 -0.998
H -4.992 -0.129 -2.846
H 3.936 -0.713 2.358
O 2.345 2.360 0.508
C 3.250 1.179 2.783
H -2.807 -1.938 -4.622

Bonds of each atom but hydrogen, with their lengths:
C2: C3 2.742, C4 2.274
C3: C2 2.742, Cl6 3.393, H7 2.052, H11 2.050
C4: C2 2.274, O9 2.460
Cl6: C3 3.393
O9: C4 2.460, C10 2.718
C10: H1 2.046, H5 2.055, H8 2.057, O9 2.718

Triple bond: C2#C4

SMILES: COC#CCCl

Atoms in the order of the SMILES: C10, O9, C4, C2, C3, Cl6